Vibrations of C[C@@H]1[C@@H](C=O)CC[C@H]1/C(Cl)=N\O, C8H12ClNO2, computed (isolated molecules, harmonic):

Frequencies (harmonic, cm-1): 18, 39, 59, 104, 148, 208, 226, 237, 246, 280, 289, 348, 403, 421, 438, 472, 523, 564, 627, 634, 715, 844, 880, 912, 935, 961, 985, 998, 1050, 1057, 1087, 1110, 1144, 1166, 1176, 1226, 1233, 1256, 1292, 1308, 1332, 1338, 1353, 1370, 1390, 1409, 1419, 1424, 1494, 1502, 1504, 1511, 1680, 1780, 2888, 3014, 3034, 3038, 3063, 3071, 3099, 3110, 3112, 3116, 3126, 3840
Zero-point energy: 512.2 kJ/mol
Entropy at 298.15 K (vibrations below 60 cm^-1 counted as 60): 466.6 J/(mol K)
Rotational constants (GHz): 1.306, 0.499, 0.440